## Bond dissociation enthalpies (computed, gas phase, 298.15 K, from a machine-learned potential, ±0.4 kcal/mol)

### c1cc2nsnc2cn1

bond  radicals formed                        bond dissociation enthalpy (kcal/mol)
C-H   [c]1cncc2nsnc12 + hydrogen atom ([H])  115.0
C-H   [c]1cc2nsnc2cn1 + hydrogen atom ([H])  109.5
C-H   [c]1nccc2nsnc12 + hydrogen atom ([H])  106.9

### NCB(O)O

bond  radicals formed                     bond dissociation enthalpy (kcal/mol)
B-O   NC[B]O + hydroxyl radical ([OH])    150.7
O-H   NCB([O])O + hydrogen atom ([H])     111.1
N-H   [NH]CB(O)O + hydrogen atom ([H])    99.2
C-B   [CH2]N + O[B]O                      96.8
C-H   N[CH]B(O)O + hydrogen atom ([H])    83.1
C-N   amino radical ([NH2]) + [CH2]B(O)O  81.8